Proton affinities (computed, gas phase, 298.15 K, ±2 kJ/mol):

C#CCCC(=O)N=C

ion formed: atom; proton affinity (kJ/mol)
- C#CCCC(=O)[NH+]=C: N; 885.4
- C#CCCC(=[OH+])N=C: O; 850.5

CC(=O)CC=NCCN

- CC(=O)CC=NCC[NH3+]: N; 984.3
- CC(=O)CC=[NH+]CCN: N; 983.3